**Computed conformers (gas phase, atoms numbered as in the SMILES, hydrogens last, ±0.4 kJ/mol)**

**O=C(CCO)N[C@H]1C[C@H]2CO[C@@H](Cl)S[C@@H]2C1**

conformer,shape,energy above the lowest (kJ/mol)
1,O1-C2-C3-C4 11°; C2-C3-C4-O5 -64°; C3-C4-O5-H21 63°; O1-C2-N6-C7 1°; C2-N6-C7-C8 -66°; C8 on C9 equatorial; Cl13 on C12 axial; C16 on C15 equatorial; hydrogen bond O5-H···O1 2.07 Å,0.00
2,O1-C2-C3-C4 -16°; C2-C3-C4-O5 64°; C3-C4-O5-H21 -61°; O1-C2-N6-C7 -3°; C2-N6-C7-C8 168°; C8 on C9 equatorial; Cl13 on C12 axial; C16 on C15 equatorial; hydrogen bond O5-H···O1 2.05 Å,0.20
3,O1-C2-C3-C4 132°; C2-C3-C4-O5 72°; C3-C4-O5-H21 -177°; O1-C2-N6-C7 -4°; C2-N6-C7-C8 168°; C8 on C9 equatorial; Cl13 on C12 axial; C16 on C15 equatorial; hydrogen bond N6-H···O5 2.04 Å,4.57
4,O1-C2-C3-C4 -147°; C2-C3-C4-O5 -67°; C3-C4-O5-H21 -71°; O1-C2-N6-C7 -1°; C2-N6-C7-C8 -65°; C8 on C9 equatorial; Cl13 on C12 axial; C16 on C15 equatorial; hydrogen bond N6-H···O5 2.01 Å,5.68
5,O1-C2-C3-C4 146°; C2-C3-C4-O5 67°; C3-C4-O5-H21 72°; O1-C2-N6-C7 0°; C2-N6-C7-C8 167°; C8 on C9 equatorial; Cl13 on C12 axial; C16 on C15 equatorial; hydrogen bond N6-H···O5 2.02 Å,5.98

**CCN1CCC(C(=O)O)CC1**

conformer,shape,energy above the lowest (kJ/mol)
1,C1-C2-N3-C4 -170°; C5-C6-C7-O8 8°; C6-C7-O9-H22 -179°; C2 on N3 equatorial; C7 on C6 equatorial,0.00
2,C1-C2-N3-C4 -169°; C5-C6-C7-O8 -177°; C6-C7-O9-H22 179°; C2 on N3 equatorial; C7 on C6 equatorial,4.19
3,C1-C2-N3-C4 -73°; C5-C6-C7-O8 -129°; C6-C7-O9-H22 5°; hydrogen bond O9-H···N3 1.73 Å,16.17
4,C1-C2-N3-C4 57°; C5-C6-C7-O8 -129°; C6-C7-O9-H22 5°; hydrogen bond O9-H···N3 1.73 Å,20.70
5,C1-C2-N3-C4 -68°; C5-C6-C7-O8 14°; C6-C7-O9-H22 2°; C2 on N3 equatorial; C7 on C6 equatorial,21.07

**CC(C)(CN)C1CC1**

conformer,shape,energy above the lowest (kJ/mol)
1,C1-C2-C4-N5 -61°; C2-C4-N5-H17 178°; C1-C2-C6-C7 -43°,0.00
2,C1-C2-C4-N5 178°; C2-C4-N5-H17 -53°; C1-C2-C6-C7 76°,0.84
3,C1-C2-C4-N5 -60°; C2-C4-N5-H17 -58°; C1-C2-C6-C7 -35°,2.67
4,C1-C2-C4-N5 58°; C2-C4-N5-H17 165°; C1-C2-C6-C7 -39°,2.71
5,C1-C2-C4-N5 61°; C2-C4-N5-H17 60°; C1-C2-C6-C7 84°,6.77